## Bond dissociation enthalpies (computed, gas phase, 298.15 K, some bonds left out, from a machine-learned potential, ±2 kJ/mol)

### C=CCCOP(OC)OC

bond: radicals formed | bond dissociation enthalpy (kJ/mol)
- C-O: C=CCCOP([O])OC + methyl radical ([CH3]) | 243
- C-O: [CH2]CC=C + COP([O])OC | 250
- C-C: allyl radical ([CH2]C=C) + [CH2]OP(OC)OC | 310
- C-H: C=C[CH]COP(OC)OC + hydrogen atom ([H]) | 365
- O-P: C=CCCO[P]OC + methoxy radical (C[O]) | 397
- O-P: C=CCC[O] + CO[P]OC | 402
- C-H: C=CC[CH]OP(OC)OC + hydrogen atom ([H]) | 408
- C-H: [CH2]OP(OC)OCCC=C + hydrogen atom ([H]) | 411
- C-C: vinyl radical ([CH]=C) + [CH2]COP(OC)OC | 425
- C-H: C=[C]CCOP(OC)OC + hydrogen atom ([H]) | 453
- C-H: [CH]=CCCOP(OC)OC + hydrogen atom ([H]) | 465

### COc1c(NN)nnn1C(=O)O

- C-O: methyl radical ([CH3]) + NNc1nnn(C(=O)O)c1[O] | 176
- N-N: COc1c([NH])nnn1C(=O)O + amino radical ([NH2]) | 206
- C-N: COC1=C(NN)N=N[N]1 + O=[C]O | 282
- N-H: COc1c([N]N)nnn1C(=O)O + hydrogen atom ([H]) | 314
- N-H: COc1c(N[NH])nnn1C(=O)O + hydrogen atom ([H]) | 345
- C-N: COc1[c]nnn1C(=O)O + [NH]N | 373
- C-O: methoxy radical (C[O]) + NNc1[c]n(C(=O)O)nn1 | 418
- C-H: [CH2]Oc1c(NN)nnn1C(=O)O + hydrogen atom ([H]) | 420
- C-O: COc1c(NN)nnn1[C]=O + hydroxyl radical ([OH]) | 469

### CC(=O)CCCC(C)(C)C

- C-C: [CH2]C(C)=O + [CH2]CC(C)(C)C | 349
- C-C: acetyl radical (C[C]=O) + [CH2]CCC(C)(C)C | 351
- C-C: methyl radical ([CH3]) + CC(C)(C)CCC[C]=O | 353
- C-C: [CH2]CCC(C)=O + tert-butyl radical (C[C](C)C) | 360
- C-C: C[C](C)CCCC(C)=O + methyl radical ([CH3]) | 363
- C-C: [CH2]CC(C)=O + [CH2]C(C)(C)C | 372
- C-H: CC(=O)[CH]CCC(C)(C)C + hydrogen atom ([H]) | 384
- C-H: [CH2]C(=O)CCCC(C)(C)C + hydrogen atom ([H]) | 403
- C-H: CC(=O)C[CH]CC(C)(C)C + hydrogen atom ([H]) | 410
- C-H: CC(=O)CC[CH]C(C)(C)C + hydrogen atom ([H]) | 415
- C-H: [CH2]C(C)(C)CCCC(C)=O + hydrogen atom ([H]) | 428

### CC(=O)CCCC(F)(F)F

- C-C: acetyl radical (C[C]=O) + [CH2]CCC(F)(F)F | 352
- C-C: [CH2]C(C)=O + [CH2]CC(F)(F)F | 356
- C-C: methyl radical ([CH3]) + O=[C]CCCC(F)(F)F | 357
- C-H: CC(=O)[CH]CCC(F)(F)F + hydrogen atom ([H]) | 388
- C-C: [CH2]CC(C)=O + [CH2]C(F)(F)F | 390
- C-H: [CH2]C(=O)CCCC(F)(F)F + hydrogen atom ([H]) | 404
- C-H: CC(=O)C[CH]CC(F)(F)F + hydrogen atom ([H]) | 419
- C-H: CC(=O)CC[CH]C(F)(F)F + hydrogen atom ([H]) | 425
- C-C: [CH2]CCC(C)=O + F[C](F)F | 426
- C-F: CC(=O)CCC[C](F)F + fluorine atom ([F]) | 534